# Calculated enthalpies of isomers (gas phase, 298.15 K)

## C11H21N (±0.2 kcal/mol)

{"isomer": "CN(C)/C(=C/C(C)(C)C)C1CC1", "enthalpy_above_the_lowest_of_these_kcal_per_mol": 0.0}
{"isomer": "CN(C)/C(=C\\C(C)(C)C)C1CC1", "enthalpy_above_the_lowest_of_these_kcal_per_mol": 1.0}

## C10H8F3NO (±0.7 kcal/mol)

{"isomer": "OCc1cc2cccc(C(F)(F)F)c2[nH]1", "enthalpy_above_the_lowest_of_these_kcal_per_mol": 0.0}
{"isomer": "O=Cc1ccc(C(F)(F)F)c2c1NCC2", "enthalpy_above_the_lowest_of_these_kcal_per_mol": 1.2}
{"isomer": "N#Cc1ccc(C[C@@H](O)C(F)(F)F)cc1", "enthalpy_above_the_lowest_of_these_kcal_per_mol": 6.2}
{"isomer": "CC(=O)/N=C/c1ccc(C(F)(F)F)cc1", "enthalpy_above_the_lowest_of_these_kcal_per_mol": 6.2}
{"isomer": "O=C1N[C@@H](C(F)(F)F)[C@@H]1c1ccccc1", "enthalpy_above_the_lowest_of_these_kcal_per_mol": 7.0}
{"isomer": "NCc1cc2ccc(C(F)(F)F)cc2o1", "enthalpy_above_the_lowest_of_these_kcal_per_mol": 7.6}
{"isomer": "O=C(CC(F)(F)F)/N=C/c1ccccc1", "enthalpy_above_the_lowest_of_these_kcal_per_mol": 7.6}
{"isomer": "COc1ccc2c(C(F)(F)F)c[nH]c2c1", "enthalpy_above_the_lowest_of_these_kcal_per_mol": 7.9}
{"isomer": "N#CC[C@@H](OC(F)(F)F)c1ccccc1", "enthalpy_above_the_lowest_of_these_kcal_per_mol": 9.0}
{"isomer": "O/C=C\\C=N\\c1ccc(C(F)(F)F)cc1", "enthalpy_above_the_lowest_of_these_kcal_per_mol": 15.9}
{"isomer": "O=CC/N=C/c1ccc(C(F)(F)F)cc1", "enthalpy_above_the_lowest_of_these_kcal_per_mol": 21.6}
{"isomer": "O=C[C@@H]1CN1c1ccc(C(F)(F)F)cc1", "enthalpy_above_the_lowest_of_these_kcal_per_mol": 36.7}

## C12H17F2N3OS (±0.3 kcal/mol)

{"isomer": "CN[C@@H]1C[C@@H](C(F)F)CC[C@@H]1/C(O)=C/c1ncns1", "enthalpy_above_the_lowest_of_these_kcal_per_mol": 0.0}
{"isomer": "CN[C@@H]1C[C@@H](C(F)F)CC[C@H]1/C(O)=C/c1ncns1", "enthalpy_above_the_lowest_of_these_kcal_per_mol": 1.8}
{"isomer": "CN[C@@H]1C[C@@H](C(F)F)CC[C@@H]1/C(O)=C\\c1ncns1", "enthalpy_above_the_lowest_of_these_kcal_per_mol": 8.6}
{"isomer": "CN[C@@H]1C[C@@H](C(F)F)CC[C@H]1/C(O)=C\\c1ncns1", "enthalpy_above_the_lowest_of_these_kcal_per_mol": 10.9}

## C13H15NO6S (±0.3 kcal/mol)

{"isomer": "CS(=O)(=O)C#COC(=O)[C@]1(C#C/C=N\\O)C[C@H](CCO)C1", "enthalpy_above_the_lowest_of_these_kcal_per_mol": 0.0}
{"isomer": "CS(=O)(=O)C#COC(=O)[C@]1(C#C/C=N\\O)C[C@@H](CCO)C1", "enthalpy_above_the_lowest_of_these_kcal_per_mol": 1.0}
{"isomer": "CS(=O)(=O)C#COC(=O)[C@]1(C#C/C=N/O)C[C@H](CCO)C1", "enthalpy_above_the_lowest_of_these_kcal_per_mol": 1.6}
{"isomer": "CS(=O)(=O)C#COC(=O)[C@]1(C#C/C=N/O)C[C@@H](CCO)C1", "enthalpy_above_the_lowest_of_these_kcal_per_mol": 1.6}

## C11H9F2NO (±0.2 kcal/mol)

{"isomer": "N#Cc1ccc(/C=C/OCC(F)F)cc1", "enthalpy_above_the_lowest_of_these_kcal_per_mol": 0.0}
{"isomer": "N#Cc1ccc(/C=C\\OCC(F)F)cc1", "enthalpy_above_the_lowest_of_these_kcal_per_mol": 0.1}

## C8H11NO2 (±0.2 kcal/mol)

{"isomer": "CC[C@@H]1COC(=O)[C@H]1CC#N", "enthalpy_above_the_lowest_of_these_kcal_per_mol": 0.0}
{"isomer": "CC[C@@H]1COC(=O)[C@@H]1CC#N", "enthalpy_above_the_lowest_of_these_kcal_per_mol": 0.9}